Reaction energies, computed (gas phase, 298.15 K, machine-learned potential, ±4 kJ/mol)

reaction: ΔH (kJ/mol); Gibbs energy of reaction (kJ/mol)
CCc1cc2c([N+](=O)[O-])cc(C(F)(F)F)cc2o1 + O (water) -> CCc1cc2ccc(C(F)(F)F)cc2o1 + O[N+](=O)[O-] (nitric acid): 121; 116
CCc1cc2ccc(C)cc2o1 + FC(F)F (fluoroform) -> CCc1cc2ccc(C(F)(F)F)cc2o1 + C (methane): -26; -15
CCc1oc2cc(C(F)(F)F)ccc2c1Cl + Cl (hydrogen chloride) -> CCc1cc2ccc(C(F)(F)F)cc2o1 + ClCl (chlorine): 112; 111
CCc1cc2ccc(C(F)(F)F)c(Cl)c2o1 + Cl (hydrogen chloride) -> CCc1cc2ccc(C(F)(F)F)cc2o1 + ClCl (chlorine): 102; 100